Proton affinities (calculated, isolated molecules, 298.15 K, ±0.5 kcal/mol):

**FC(F)C1CCSC1**

ion formed: atom; proton affinity (kcal/mol)
FC(F)C1CC[SH+]C1: S; 199.7

**O=Cc1ccc2ccc(-c3ccccc3)nc2c1**

O=Cc1ccc2ccc(-c3ccccc3)[nH+]c2c1: N; 228.3
[OH+]=Cc1ccc2ccc(-c3ccccc3)nc2c1: O; 204.4

**CN(C)c1cncc(C(N)=O)c1**

CN(C)c1c[nH+]cc(C(N)=O)c1: N; 229.4
C[NH+](C)c1cncc(C(N)=O)c1: N; 218.1
CN(C)c1cncc(C(N)=[OH+])c1: O; 214.1